# Calculated proton affinities (gas phase, 298.15 K, ±1.9 kJ/mol)

## O=[N+]([O-])c1nnns1

{"ion_formed": "O=[N+]([O-])c1n[nH+]ns1", "atom": "N", "proton_affinity_kj_per_mol": 762.4}
{"ion_formed": "O=[N+]([O-])c1[nH+]nns1", "atom": "N", "proton_affinity_kj_per_mol": 757.3}
{"ion_formed": "O=[N+]([O-])c1nn[nH+]s1", "atom": "N", "proton_affinity_kj_per_mol": 728.1}

## O=C(CC1CC1)OCC1CC1

{"ion_formed": "[OH+]=C(CC1CC1)OCC1CC1", "atom": "O", "proton_affinity_kj_per_mol": 872.1}
{"ion_formed": "O=C(CC1CC1)[OH+]CC1CC1", "atom": "O", "proton_affinity_kj_per_mol": 784.1}

## FC1OC1Br

{"ion_formed": "FC1[OH+]C1Br", "atom": "O", "proton_affinity_kj_per_mol": 705.2}